Computed reaction enthalpies from bond strengths (gas phase, 298.15 K, bond dissociation enthalpies in kJ/mol, machine-learned potential, ±2 kJ/mol):

COC(Cl)CP(C)C + hydrogen bromide, Br → COC(Br)CP(C)C + hydrogen chloride, Cl
Broken: C-Cl in COC(Cl)CP(C)C 351, Br-H in hydrogen bromide, Br 365
Formed: C-Br in COC(Br)CP(C)C 292, Cl-H in hydrogen chloride, Cl 431
ΔH = 716 - 723 = -7 kJ/mol

NC(=O)c1cnccc1C1CC1 + water, O → NC(=O)O + (4-pyridyl)cyclopropane, c1cc(C2CC2)ccn1
Broken: C-C in NC(=O)c1cnccc1C1CC1 412, O-H in water, O 496
Formed: C-O in NC(=O)O 457, C-H in (4-pyridyl)cyclopropane, c1cc(C2CC2)ccn1 471
ΔH = 908 - 928 = -20 kJ/mol

Cc1cccc(C(=O)NCCc2ccccc2)c1 + water, O → Cc1cccc(C(=O)NCO)c1 + toluene, Cc1ccccc1
Broken: C-C in Cc1cccc(C(=O)NCCc2ccccc2)c1 304, O-H in water, O 496
Formed: C-O in Cc1cccc(C(=O)NCO)c1 389, C-H in toluene, Cc1ccccc1 375
ΔH = 800 - 764 = 36 kJ/mol

CC(=O)OC1CCC(CO)CC1 + chlorine, ClCl → CC(=O)OC1CCC(Cl)CC1 + OCCl
Broken: C-C in CC(=O)OC1CCC(CO)CC1 360, Cl-Cl in chlorine, ClCl 242
Formed: C-Cl in CC(=O)OC1CCC(Cl)CC1 360, C-Cl in OCCl 348
ΔH = 602 - 708 = -106 kJ/mol

CC(C)C1CN(C(C)C)CCO1 + hydrogen chloride, Cl → CC(C)N1CCOC(Cl)C1 + propane, CCC
Broken: C-C in CC(C)C1CN(C(C)C)CCO1 364, Cl-H in hydrogen chloride, Cl 431
Formed: C-Cl in CC(C)N1CCOC(Cl)C1 354, C-H in propane, CCC 412
ΔH = 795 - 766 = 29 kJ/mol

CC(=O)NC(C)(C)CCl + hydrogen bromide, Br → CC(=O)Br + CC(C)(N)CCl
Broken: C-N in CC(=O)NC(C)(C)CCl 403, Br-H in hydrogen bromide, Br 365
Formed: C-Br in CC(=O)Br 290, N-H in CC(C)(N)CCl 425
ΔH = 768 - 715 = 53 kJ/mol